Conformers, computed (isolated molecules, atoms numbered as in the SMILES, hydrogens last, ±0.004 eV)

Sc1ccc(Cc2ccccc2)cn1:

{"conformer": "1", "shape": "H15-S1-C2-C3 179°; C4-C5-C6-C7 57°; C5-C6-C7-C8 60°", "relative_energy_ev": 0.000}
{"conformer": "2", "shape": "H15-S1-C2-C3 -180°; C4-C5-C6-C7 52°; C5-C6-C7-C8 53°", "relative_energy_ev": 0.001}
{"conformer": "3", "shape": "H15-S1-C2-C3 180°; C4-C5-C6-C7 -62°; C5-C6-C7-C8 -66°", "relative_energy_ev": 0.002}
{"conformer": "4", "shape": "H15-S1-C2-C3 179°; C4-C5-C6-C7 42°; C5-C6-C7-C8 72°", "relative_energy_ev": 0.003}

Sc1ccc(Cl)nc1:

{"conformer": "1", "shape": "H9-S1-C2-C3 180°", "relative_energy_ev": 0.000}
{"conformer": "2", "shape": "H9-S1-C2-C3 37°", "relative_energy_ev": 0.019}

c1ccc(-c2ccc(C3CC3)cn2)cc1:

{"conformer": "1", "shape": "C3-C4-C5-C6 -27°; C7-C8-C9-C10 34°", "relative_energy_ev": 0.000}
{"conformer": "2", "shape": "C3-C4-C5-C6 155°; C7-C8-C9-C10 122°", "relative_energy_ev": 0.044}

c1ccc(Cc2ccc(C3CC3)cn2)cc1:

{"conformer": "1", "shape": "C3-C4-C5-C6 63°; C4-C5-C6-C7 65°; C8-C9-C10-C11 -35°", "relative_energy_ev": 0.000}
{"conformer": "2", "shape": "C3-C4-C5-C6 -65°; C4-C5-C6-C7 -65°; C8-C9-C10-C11 146°", "relative_energy_ev": 0.019}
{"conformer": "3", "shape": "C3-C4-C5-C6 65°; C4-C5-C6-C7 87°; C8-C9-C10-C11 -118°", "relative_energy_ev": 0.035}
{"conformer": "4", "shape": "C3-C4-C5-C6 64°; C4-C5-C6-C7 66°; C8-C9-C10-C11 -126°", "relative_energy_ev": 0.041}
{"conformer": "5", "shape": "C3-C4-C5-C6 64°; C4-C5-C6-C7 65°; C8-C9-C10-C11 55°", "relative_energy_ev": 0.043}

Brc1cc(C2CC2)ccn1:

{"conformer": "1", "shape": "C3-C4-C5-C6 145°", "relative_energy_ev": 0.000}
{"conformer": "2", "shape": "C3-C4-C5-C6 -35°", "relative_energy_ev": 0.000}
{"conformer": "3", "shape": "C3-C4-C5-C6 55°", "relative_energy_ev": 0.070}

Brc1ccnc(Cc2ccccc2)c1:

{"conformer": "1", "shape": "N5-C6-C7-C8 -101°; C6-C7-C8-C9 66°", "relative_energy_ev": 0.000}
{"conformer": "2", "shape": "N5-C6-C7-C8 -106°; C6-C7-C8-C9 70°", "relative_energy_ev": 0.003}
{"conformer": "3", "shape": "N5-C6-C7-C8 -77°; C6-C7-C8-C9 -84°", "relative_energy_ev": 0.012}